**Isomers, calculated (gas phase, 298.15 K)**

C9H10O2 (±0.2 kcal/mol):

isomer	ΔH relative to the lowest isomer listed (kcal/mol)
C#CCC(=O)/C=C/CC(C)=O	0.0
C#CCC(=O)/C=C\CC(C)=O	0.2

C16H32N4OSi (±0.3 kcal/mol):

isomer	ΔH relative to the lowest isomer listed (kcal/mol)
CC(=O)[C@H]1N[C@]23CNCCCC[C@@H]2CNC[C@@H]3N1[Si](C)(C)C	0.0
CC(=O)[C@H]1N[C@@]23CNCCCC[C@H]2CNC[C@H]3N1[Si](C)(C)C	0.8
CC(=O)[C@H]1N[C@]23CNCCCC[C@H]2CNC[C@@H]3N1[Si](C)(C)C	2.9
CC(=O)[C@H]1N[C@]23CNCCCC[C@@H]2CNC[C@H]3N1[Si](C)(C)C	14.6

C12H18N4S (±0.7 kcal/mol):

isomer	ΔH relative to the lowest isomer listed (kcal/mol)
c1cnnc(NC[C@H]2NCC[C@H]3SCC[C@H]23)c1	0.0
C=C(Nc1cnncn1)[C@]1(C)CCC[C@H]1SC	12.5

C11H14O (±0.5 kcal/mol):

isomer	ΔH relative to the lowest isomer listed (kcal/mol)
OC[C@H]1CCCc2ccccc21	0.0
c1ccc2c(c1)CCCCOC2	14.3
CC(C)/C=C\Oc1ccccc1	22.9
CC(C)(C)C=C=Cc1ccco1	49.1
CC(C)C=C=CCc1ccco1	54.2
C=C/C=C(\C(=O)C(=C)C)C1CC1	59.6
C=C(C)C(=C)CO/C=C/C#CC	83.8
C=CC(C=C)OC/C=C\C#CC	92.4

C10H17NO (±0.5 kcal/mol):

isomer	ΔH relative to the lowest isomer listed (kcal/mol)
CC(=O)N[C@H]1CC[C@@H]2CCC[C@@H]21	0.0
CO[C@H]1CCN[C@H]2[C@H]3CC[C@H]3[C@H]21	73.2

C9H9NO2S (±0.6 kcal/mol):

isomer	ΔH relative to the lowest isomer listed (kcal/mol)
N#Cc1ccc(C(O)(O)CS)cc1	0.0
N#Cc1ccc(CC(O)(O)S)cc1	2.6
CC(=O)OC(=S)Cc1ccncc1	10.6
NC(=O)C(=S)COc1ccccc1	13.5
CC(=O)[C@](O)(C#N)Cc1cccs1	15.7
O=C(S)/C=C/[C@H](O)c1ccncc1	20.1
O=C(/C=C/[C@H](O)S)c1ccncc1	24.4
CC(=S)Cc1ccc([N+](=O)[O-])cc1	71.9

C14H19N5OS (±0.3 kcal/mol):

isomer	ΔH relative to the lowest isomer listed (kcal/mol)
c1cc2cnc(OC[C@H]3N[C@H]4NCNC[C@@H]4CS3)cc2[nH]1	0.0
c1cc2cnc(OC[C@H]3N[C@H]4NCNC[C@H]4CS3)cc2[nH]1	2.5
c1cc2cnc(OC[C@H]3N[C@@H]4NCNC[C@H]4CS3)cc2[nH]1	4.6
c1cc2cnc(OC[C@H]3N[C@@H]4NCNC[C@@H]4CS3)cc2[nH]1	6.7

C11H11F3O3S (±0.3 kcal/mol):

isomer	ΔH relative to the lowest isomer listed (kcal/mol)
CS(=O)(=O)/C=C/OCc1ccc(C(F)(F)F)cc1	0.0
CS(=O)(=O)/C=C\OCc1ccc(C(F)(F)F)cc1	2.6